# Electron affinities of radicals (computed, gas phase, 298.15 K, ±1.8 kJ/mol)

radical: anion; electron affinity (kJ/mol)
- N#C[CH]C(O)CS: N#C[CH-]C(O)CS; 204.9
- N#CCC(O)C[S]: N#CCC(O)C[S-]; 271.2